## Electron affinities of radicals, calculated (gas phase, 298.15 K, from a machine-learned potential, ±0.5 kcal/mol)

radical: anion, electron affinity (kcal/mol)
CO[C](O)C(=O)OCCN: CO[C-](O)C(=O)OCCN, 27.6
COC([O])C(=O)OCCN: COC([O-])C(=O)OCCN, 71.4
COC(O)C(=O)OCC[NH]: COC(O)C(=O)OCC[NH-], 28.9